Computed enthalpies of homolysis (isolated molecules, 298.15 K, from a machine-learned potential, ±2 kJ/mol)

COc1nc(C)cs1:

bond: radicals formed | enthalpy of homolysis (kJ/mol)
C-O: methyl radical ([CH3]) + Cc1csc([O])n1 | 238
C-H: [CH2]c1csc(OC)n1 + hydrogen atom ([H]) | 373
C-H: [CH2]Oc1nc(C)cs1 + hydrogen atom ([H]) | 415
C-O: methoxy radical (C[O]) + Cc1cs[c]n1 | 435
C-C: COc1n[c]cs1 + methyl radical ([CH3]) | 448
C-H: COc1nc(C)[c]s1 + hydrogen atom ([H]) | 496

COc1nc(C2CC2)cs1:

C-O: methyl radical ([CH3]) + [O]c1nc(C2CC2)cs1 | 224
C-H: COc1nc([C]2CC2)cs1 + hydrogen atom ([H]) | 408
C-H: [CH2]Oc1nc(C2CC2)cs1 + hydrogen atom ([H]) | 416
C-O: methoxy radical (C[O]) + [c]1nc(C2CC2)cs1 | 428
C-H: COc1nc(C2[CH]C2)cs1 + hydrogen atom ([H]) | 454
C-C: COc1n[c]cs1 + [CH]1CC1 | 482
C-H: COc1nc(C2CC2)[c]s1 + hydrogen atom ([H]) | 495

COc1nc(CO)cs1:

C-O: methyl radical ([CH3]) + [O]c1nc(CO)cs1 | 238
C-O: [CH2]c1csc(OC)n1 + hydroxyl radical ([OH]) | 339
C-H: COc1nc([CH]O)cs1 + hydrogen atom ([H]) | 339
C-H: [CH2]Oc1nc(CO)cs1 + hydrogen atom ([H]) | 417
C-C: COc1n[c]cs1 + [CH2]O | 431
C-O: methoxy radical (C[O]) + OCc1cs[c]n1 | 437
O-H: COc1nc(C[O])cs1 + hydrogen atom ([H]) | 441
C-H: COc1nc(CO)[c]s1 + hydrogen atom ([H]) | 498

COc1nc(Cc2ccccc2)cs1:

C-O: methyl radical ([CH3]) + [O]c1nc(Cc2ccccc2)cs1 | 238
C-H: COc1nc([CH]c2ccccc2)cs1 + hydrogen atom ([H]) | 345
C-C: [CH2]c1csc(OC)n1 + phenyl radical ([c]1ccccc1) | 379
C-C: COc1n[c]cs1 + benzyl radical ([CH2]c1ccccc1) | 397
C-H: [CH2]Oc1nc(Cc2ccccc2)cs1 + hydrogen atom ([H]) | 416
C-O: methoxy radical (C[O]) + [c]1nc(Cc2ccccc2)cs1 | 435
C-H: COc1nc(Cc2c[c]ccc2)cs1 + hydrogen atom ([H]) | 471
C-H: COc1nc(Cc2[c]cccc2)cs1 + hydrogen atom ([H]) | 472
C-H: COc1nc(Cc2cc[c]cc2)cs1 + hydrogen atom ([H]) | 472
C-H: COc1nc(Cc2ccccc2)[c]s1 + hydrogen atom ([H]) | 499

COc1nc(F)cs1:

C-O: methyl radical ([CH3]) + [O]c1nc(F)cs1 | 234
C-H: [CH2]Oc1nc(F)cs1 + hydrogen atom ([H]) | 417
C-O: methoxy radical (C[O]) + Fc1cs[c]n1 | 442
C-H: COc1nc(F)[c]s1 + hydrogen atom ([H]) | 506
C-F: COc1n[c]cs1 + fluorine atom ([F]) | 533

COc1nc(N)cs1:

C-O: methyl radical ([CH3]) + Nc1csc([O])n1 | 205
N-H: COc1nc([NH])cs1 + hydrogen atom ([H]) | 358
C-H: [CH2]Oc1nc(N)cs1 + hydrogen atom ([H]) | 415
C-O: methoxy radical (C[O]) + Nc1cs[c]n1 | 437
C-N: COc1n[c]cs1 + amino radical ([NH2]) | 447
C-H: COc1nc(N)[c]s1 + hydrogen atom ([H]) | 467

COc1nc(O)cs1:

C-O: methyl radical ([CH3]) + [O]c1nc(O)cs1 | 214
O-H: COc1nc([O])cs1 + hydrogen atom ([H]) | 332
C-H: [CH2]Oc1nc(O)cs1 + hydrogen atom ([H]) | 416
C-O: methoxy radical (C[O]) + Oc1cs[c]n1 | 439
C-O: COc1n[c]cs1 + hydroxyl radical ([OH]) | 481
C-H: COc1nc(O)[c]s1 + hydrogen atom ([H]) | 488

COc1nc(OC(C)=O)cs1:

C-O: methyl radical ([CH3]) + CC(=O)Oc1csc([O])n1 | 237
C-O: COc1nc([O])cs1 + acetyl radical (C[C]=O) | 279
C-C: COc1nc(O[C]=O)cs1 + methyl radical ([CH3]) | 394
C-H: [CH2]C(=O)Oc1csc(OC)n1 + hydrogen atom ([H]) | 410
C-H: [CH2]Oc1nc(OC(C)=O)cs1 + hydrogen atom ([H]) | 416
C-O: COc1n[c]cs1 + CC([O])=O | 427
C-O: methoxy radical (C[O]) + CC(=O)Oc1cs[c]n1 | 439
C-H: COc1nc(OC(C)=O)[c]s1 + hydrogen atom ([H]) | 497